Conformers of Cc1cc2ccncc2cc1NCCCO (calculated, gas phase, atoms numbered as in the SMILES, hydrogens last, ±0.1 kcal/mol)

conformer	shape	relative energy (kcal/mol)
1	C10-C11-N12-C13 13°; C11-N12-C13-C14 175°; N12-C13-C14-C15 -69°; C13-C14-C15-O16 70°; C14-C15-O16-H32 -179°; hydrogen bond N12-H···O16 2.06 Å	0.00
2	C10-C11-N12-C13 21°; C11-N12-C13-C14 67°; N12-C13-C14-C15 68°; C13-C14-C15-O16 -63°; C14-C15-O16-H32 -64°	1.36
3	C10-C11-N12-C13 -11°; C11-N12-C13-C14 86°; N12-C13-C14-C15 64°; C13-C14-C15-O16 61°; C14-C15-O16-H32 179°	1.56
4	C10-C11-N12-C13 -15°; C11-N12-C13-C14 -175°; N12-C13-C14-C15 -50°; C13-C14-C15-O16 -49°; C14-C15-O16-H32 74°	1.59
5	C10-C11-N12-C13 -17°; C11-N12-C13-C14 -67°; N12-C13-C14-C15 177°; C13-C14-C15-O16 62°; C14-C15-O16-H32 179°	2.11